**Computed reaction enthalpies from bond strengths (isolated molecules, 298.15 K, bond dissociation enthalpies in kJ/mol, from a machine-learned potential, ±2 kJ/mol)**

C#CCOCOC + [H][H] (hydrogen) -> CO (methanol) + C#CCOC (methoxymethylacetylene): ΔH -33.9 kJ/mol
  broken: O-C in C#CCOCOC 374.7, H-H in [H][H] (hydrogen) 435.4
  formed: O-H in CO (methanol) 438.1, C-H in C#CCOC (methoxymethylacetylene) 405.9

C=Cc1cnc(C=C)cn1 + Cl (hydrogen chloride) -> C=Cc1cnc(Cl)cn1 + C=C (ethylene): ΔH 55.8 kJ/mol
  broken: C-C in C=Cc1cnc(C=C)cn1 474.6, Cl-H in Cl (hydrogen chloride) 431.1
  formed: C-Cl in C=Cc1cnc(Cl)cn1 387.8, C-H in C=C (ethylene) 462.1

CC(C)N1CCC(C(N)=O)CC1=O + ClCl (chlorine) -> CC(C)N1C(=O)CC(C(N)=O)CC1Cl + Cl (hydrogen chloride): ΔH -136.4 kJ/mol
  broken: C-H in CC(C)N1CCC(C(N)=O)CC1=O 378.8, Cl-Cl in ClCl (chlorine) 242.0
  formed: C-Cl in CC(C)N1C(=O)CC(C(N)=O)CC1Cl 326.1, H-Cl in Cl (hydrogen chloride) 431.1